Geometry of CO[C@H]1CC[C@H]1P(C)C, C7H15OP, calculated (gas phase, Å, at the energy minimum)

24
CO[C@H]1CC[C@H]1P(C)C C7H15OP
H 1.185 -2.200 -1.344
H -1.267 1.174 1.471
C 0.820 1.531 0.934
H 0.464 -3.419 -0.275
H -3.153 1.361 -0.444
H -3.524 0.007 -1.531
H 2.553 -0.800 2.021
C -0.698 1.761 0.752
H 1.167 1.299 1.939
C 2.248 -1.524 1.266
H 2.358 -2.519 1.696
H 1.409 2.354 0.535
H -2.628 1.416 -2.142
C 0.726 0.350 -0.073
H 1.529 0.255 -0.807
C -0.581 0.985 -0.575
H -0.378 1.673 -1.406
H 2.910 -1.438 0.402
C 0.386 -2.390 -0.625
H -0.576 -2.256 -1.114
H -1.064 2.784 0.725
P 0.487 -1.252 0.811
O -1.593 0.086 -0.938
C -2.784 0.761 -1.280

Rotational constants (GHz): 2.096, 1.033, 0.767